## Computed deprotonation enthalpies (gas phase, 298.15 K, machine-learned potential, ±2 kJ/mol)

### COCC(=O)NC[N+](=O)[O-]

ion formed	atom	deprotonation enthalpy (kJ/mol)
COCC(=O)[N-]C[N+](=O)[O-]	N	1437
COCC(=O)N[CH-][N+](=O)[O-]	C	1443
CO[CH-]C(=O)NC[N+](=O)[O-]	C	1519

### COCNC(=O)CC#N

ion formed	atom	deprotonation enthalpy (kJ/mol)
COCNC(=O)[CH-]C#N	C	1421
COC[N-]C(=O)CC#N	N	1442

### COCNC(=O)CC(=O)OC

ion formed	atom	deprotonation enthalpy (kJ/mol)
COCNC(=O)[CH-]C(=O)OC	C	1426
COC[N-]C(=O)CC(=O)OC	N	1474